Computed reaction thermochemistry (gas phase, 298.15 K, machine-learned potential, ±3 kJ/mol):

reaction: type; reaction enthalpy (kJ/mol); Gibbs energy of reaction (kJ/mol)
COC(Cl)OC(=O)C(N)C(C)C + Cl ⇌ COCOC(=O)C(N)C(C)C + ClCl: reverse of the chlorination of a saturated carbon; 126.7; 124.0
COCOC(=O)C(C)N + NC=O ⇌ COCOC(=O)C(N)C(N)=O + C: reverse of the exchange of groups with methane; -35.6; -24.1
CO + COCOC(=O)C(C)N ⇌ COCOC(=O)C(N)CO + C: reverse of the exchange of groups with methane; -28.7; -20.2
COC(Cl)OC(=O)C(N)Cc1ccccc1 + Cl ⇌ COCOC(=O)C(N)Cc1ccccc1 + ClCl: reverse of the chlorination of a saturated carbon; 131.5; 129.2
COC(Cl)OC(=O)C(N)F + Cl ⇌ COCOC(=O)C(N)F + ClCl: reverse of the chlorination of a saturated carbon; 122.3; 120.7
COCO + NC(N)C(=O)O ⇌ COCOC(=O)C(N)N + O: reverse of the hydrolysis of the C(=O)-O bond; 1.3; 4.5